Geometry, calculated (isolated molecules, Å, at the energy minimum):

12
C6H5Br
C -1.335 -1.129 0.838
C -1.762 -1.946 1.614
Br 2.390 3.074 -2.676
C 1.290 1.046 -0.761
H -0.935 -0.471 -1.111
H 1.244 -0.888 0.044
C 1.723 1.862 -1.536
H 0.883 0.391 1.188
H -2.148 -2.666 2.291
C -0.777 -0.143 -0.084
C 0.725 0.063 0.161
H -1.298 0.807 0.033

Structure: C#CCCC#CBr